Calculated positions (Å) and forces (eV/Å, ±0.009), distorted molecules. Atoms in the order of the SMILES, hydrogens last

**CSCC=C=CC1CC1**

Energy above the relaxed shape: 1.82 eV

Positions:
C1 2.38 1.42 0.00
S2 2.04 2.74 1.29
C3 0.56 1.91 2.08
C4 -0.61 1.75 1.14
C5 -0.97 0.63 0.68
C6 -1.28 -0.53 0.28
C7 -0.78 -1.15 -0.99
C8 -0.57 -2.62 -0.92
C9 -1.69 -2.10 -1.80
H10 3.25 1.85 -0.62
H11 1.63 1.36 -0.67
H12 2.68 0.54 0.36
H13 0.36 2.56 2.79
H14 0.88 1.05 2.45
H15 -1.08 2.63 0.82
H16 -2.12 -1.14 0.81
H17 -0.03 -0.66 -1.54
H18 -0.80 -3.20 -0.16
H19 0.31 -3.12 -1.59
H20 -2.67 -2.20 -1.38
H21 -1.53 -2.03 -2.88

Forces:
C1 2.54 5.81 -0.48
S2 -0.47 -1.62 -0.74
C3 0.30 1.31 -5.33
C4 1.82 1.44 1.48
C5 -0.01 0.27 0.29
C6 -2.45 -4.08 -1.47
C7 -0.71 -0.85 1.36
C8 2.96 -0.05 -6.17
C9 1.00 0.90 0.54
H10 -0.96 -0.57 1.03
H11 -2.75 -0.31 -1.78
H12 1.09 -3.79 1.95
H13 -1.24 3.06 3.70
H14 1.25 -3.86 1.60
H15 -0.69 1.29 -0.39
H16 1.56 1.11 -0.76
H17 0.54 0.86 -0.44
H18 -1.08 -2.02 3.50
H19 -1.90 1.45 1.85
H20 -0.43 -0.05 -0.33
H21 -0.38 -0.30 0.60

**CN(CCF)[N+](=O)[O-]**

Energy above the relaxed shape: 0.25 eV

Positions:
C1 0.88 -0.59 -1.43
N2 0.77 0.05 -0.09
C3 -0.06 -0.46 0.99
C4 -1.52 -0.11 0.85
F5 -2.04 -0.73 -0.29
N6 0.95 1.41 -0.11
O7 1.39 1.89 -1.14
O8 0.67 2.03 0.91
H9 0.64 -1.66 -1.21
H10 0.01 -0.23 -2.04
H11 1.76 -0.44 -1.85
H12 0.06 -1.54 0.98
H13 0.31 -0.08 1.93
H14 -2.08 -0.47 1.71
H15 -1.67 0.96 0.74

Forces:
C1 -5.46 -1.16 2.47
N2 0.56 0.16 -0.74
C3 0.00 -0.11 -0.19
C4 0.02 0.01 -0.02
F5 0.02 0.00 0.00
N6 -0.02 -0.10 0.16
O7 0.04 0.03 -0.04
O8 -0.04 0.04 0.00
H9 0.54 0.76 -0.37
H10 1.00 -0.21 0.21
H11 3.32 0.59 -1.49
H12 0.00 -0.01 0.01
H13 0.02 0.01 0.00
H14 0.00 -0.01 0.00
H15 0.00 -0.01 0.00